**Conformers, calculated (isolated molecules, atoms numbered as in the SMILES, hydrogens last, ±0.1 kcal/mol)**

FC[C@H](Br)CC(F)(F)F:

{"conformer": "1", "shape": "F1-C2-C3-Br4 -176°; C2-C3-C5-C6 -164°; C3-C5-C6-F7 174°", "delta_e_kcal_per_mol": 0.00}
{"conformer": "2", "shape": "F1-C2-C3-Br4 69°; C2-C3-C5-C6 -68°; C3-C5-C6-F7 -52°", "delta_e_kcal_per_mol": 0.47}
{"conformer": "3", "shape": "F1-C2-C3-Br4 70°; C2-C3-C5-C6 -159°; C3-C5-C6-F7 54°", "delta_e_kcal_per_mol": 1.45}
{"conformer": "4", "shape": "F1-C2-C3-Br4 -177°; C2-C3-C5-C6 54°; C3-C5-C6-F7 180°", "delta_e_kcal_per_mol": 1.72}
{"conformer": "5", "shape": "F1-C2-C3-Br4 -164°; C2-C3-C5-C6 -63°; C3-C5-C6-F7 -47°", "delta_e_kcal_per_mol": 1.91}

14
FC[C@H](Br)CC(F)(F)F conformer 1, 0.00 kcal/mol
F -2.06 1.35 -0.34
C -1.43 1.01 0.85
C -0.50 -0.15 0.58
Br 0.25 -0.63 2.32
C 0.57 0.21 -0.43
C 1.30 -0.96 -1.03
F 2.12 -0.55 -2.00
F 0.44 -1.83 -1.58
F 2.03 -1.64 -0.15
H -0.87 1.88 1.19
H -2.19 0.74 1.57
H -1.07 -1.02 0.26
H 0.09 0.73 -1.25
H 1.32 0.88 0.01

14
FC[C@H](Br)CC(F)(F)F conformer 2, 0.47 kcal/mol
F 1.29 0.38 -1.83
C 0.29 -0.53 -1.55
C -0.74 0.10 -0.63
Br -1.72 1.48 -1.60
C -0.16 0.74 0.63
C 0.43 -0.26 1.60
F -0.43 -1.24 1.88
F 0.75 0.34 2.75
F 1.54 -0.84 1.13
H -0.17 -0.83 -2.48
H 0.75 -1.39 -1.06
H -1.48 -0.65 -0.37
H 0.62 1.45 0.37
H -0.95 1.26 1.16

14
FC[C@H](Br)CC(F)(F)F conformer 3, 1.45 kcal/mol
F -0.50 0.75 -2.37
C -1.32 0.18 -1.41
C -0.70 0.35 -0.04
Br -0.79 2.23 0.48
C 0.72 -0.17 -0.01
C 1.23 -0.50 1.37
F 0.41 -1.35 2.00
F 1.37 0.57 2.15
F 2.43 -1.09 1.29
H -2.29 0.66 -1.46
H -1.40 -0.88 -1.64
H -1.33 -0.17 0.68
H 0.76 -1.11 -0.57
H 1.41 0.53 -0.48

14
FC[C@H](Br)CC(F)(F)F conformer 4, 1.72 kcal/mol
F -0.40 -2.18 -0.50
C 0.17 -1.55 0.59
C 0.97 -0.36 0.08
Br 1.84 0.44 1.63
C 0.19 0.65 -0.76
C -1.06 1.25 -0.17
F -1.59 2.11 -1.05
F -1.99 0.33 0.09
F -0.84 1.93 0.96
H 0.83 -2.25 1.09
H -0.62 -1.24 1.27
H 1.79 -0.73 -0.53
H 0.85 1.47 -1.03
H -0.12 0.14 -1.67

O=C[C@H](O)/C=C/Br:

{"conformer": "1", "shape": "O1-C2-C3-O4 -1°; C2-C3-O4-H10 3°; C2-C3-C5-C6 118°; hydrogen bond O4-H···O1 2.03 Å", "delta_e_kcal_per_mol": 0.00}
{"conformer": "2", "shape": "O1-C2-C3-O4 0°; C2-C3-O4-H10 2°; C2-C3-C5-C6 -112°; hydrogen bond O4-H···O1 2.04 Å", "delta_e_kcal_per_mol": 0.37}
{"conformer": "3", "shape": "O1-C2-C3-O4 7°; C2-C3-O4-H10 -11°; C2-C3-C5-C6 16°; hydrogen bond O4-H···O1 2.07 Å", "delta_e_kcal_per_mol": 2.39}
{"conformer": "4", "shape": "O1-C2-C3-O4 -145°; C2-C3-O4-H10 73°; C2-C3-C5-C6 114°", "delta_e_kcal_per_mol": 3.15}
{"conformer": "5", "shape": "O1-C2-C3-O4 -130°; C2-C3-O4-H10 68°; C2-C3-C5-C6 -110°", "delta_e_kcal_per_mol": 4.38}

12
O=C[C@H](O)/C=C/Br conformer 1, 0.00 kcal/mol
O -1.93 1.63 -0.27
C -1.60 0.48 -0.39
C -0.56 -0.14 0.52
O -0.08 0.81 1.42
C 0.53 -0.75 -0.32
C 1.79 -0.33 -0.25
Br 3.16 -1.09 -1.29
H -2.04 -0.17 -1.16
H -1.06 -0.96 1.06
H -0.58 1.62 1.25
H 0.25 -1.56 -0.99
H 2.11 0.46 0.41

12
O=C[C@H](O)/C=C/Br conformer 2, 0.37 kcal/mol
O -2.06 0.25 1.66
C -1.04 0.61 1.14
C -0.63 0.14 -0.24
O -1.60 -0.74 -0.75
C 0.71 -0.53 -0.17
C 1.79 0.01 -0.74
Br 3.49 -0.78 -0.66
H -0.34 1.31 1.64
H -0.55 1.03 -0.87
H -2.30 -0.78 -0.08
H 0.77 -1.47 0.35
H 1.77 0.94 -1.29

12
O=C[C@H](O)/C=C/Br conformer 3, 2.39 kcal/mol
O 1.99 0.42 -1.16
C 1.08 0.86 -0.50
C 0.56 0.12 0.71
O 1.36 -0.99 1.00
C -0.89 -0.27 0.53
C -1.51 -0.27 -0.64
Br -3.30 -0.82 -0.84
H 0.61 1.82 -0.74
H 0.62 0.82 1.56
H 1.94 -1.11 0.24
H -1.41 -0.60 1.42
H -1.05 0.02 -1.58

12
O=C[C@H](O)/C=C/Br conformer 4, 3.15 kcal/mol
O -1.71 2.10 -0.03
C -1.34 1.01 0.34
C -0.54 0.05 -0.53
O -0.92 -1.28 -0.26
C 0.91 0.24 -0.18
C 1.63 -0.71 0.41
Br 3.43 -0.46 0.88
H -1.56 0.63 1.35
H -0.70 0.33 -1.58
H -1.78 -1.43 -0.64
H 1.33 1.21 -0.39
H 1.24 -1.69 0.64

O=C[C@H](O)/C=C\Br:

{"conformer": "1", "shape": "O1-C2-C3-O4 -1°; C2-C3-O4-H10 2°; C2-C3-C5-C6 -84°; hydrogen bond O4-H···O1 2.03 Å", "delta_e_kcal_per_mol": 0.00}
{"conformer": "2", "shape": "O1-C2-C3-O4 -9°; C2-C3-O4-H10 5°; C2-C3-C5-C6 57°; hydrogen bond O4-H···O1 2.04 Å", "delta_e_kcal_per_mol": 3.42}

12
O=C[C@H](O)/C=C\Br conformer 1, 0.00 kcal/mol
O -0.71 0.12 2.44
C -0.20 -0.36 1.46
C 0.34 0.53 0.35
O 0.14 1.87 0.66
C -0.34 0.16 -0.94
C 0.01 -0.82 -1.76
Br 1.47 -1.97 -1.44
H -0.11 -1.44 1.31
H 1.41 0.30 0.26
H -0.28 1.89 1.53
H -1.20 0.77 -1.20
H -0.52 -1.05 -2.67

12
O=C[C@H](O)/C=C\Br conformer 2, 3.42 kcal/mol
O 0.69 -0.20 2.28
C -0.04 -0.56 1.39
C 0.47 -0.70 -0.03
O 1.76 -0.17 -0.15
C -0.49 -0.12 -1.04
C -0.93 1.13 -1.07
Br -0.46 2.45 0.18
H -1.09 -0.84 1.57
H 0.50 -1.79 -0.21
H 2.02 0.08 0.75
H -0.84 -0.77 -1.83
H -1.60 1.50 -1.83